**Bond strengths of C1NSC2COC12 (computed, gas phase, 298.15 K, machine-learned potential, ±0.4 kcal/mol)**

bond: radicals formed; bond dissociation enthalpy (kcal/mol)
C-H: C1OC2CNS[C]12 + [H]; 102.5
C-H: C1NSC2CO[C]12 + [H]; 99.2
C-H: [CH]1NSC2COC12 + [H]; 97.8
C-H: [CH]1OC2CNSC12 + [H]; 94.7
N-H: C1[N]SC2COC12 + [H]; 83.6